Bonds broken and formed (calculated, gas phase, 298.15 K, bond dissociation enthalpies in kJ/mol, machine-learned potential, ±1.9 kJ/mol):

N#CCC=NCBr + hydrogen sulfide (S) -> N#CCC=NCS + hydrogen bromide (Br); broken C-Br in N#CCC=NCBr 238.9, S-H in hydrogen sulfide (S) 380.5; formed C-S in N#CCC=NCS 260.5, Br-H in hydrogen bromide (Br) 364.7; ΔH 619.4 - 625.2 = -5.8 kJ/mol